# Conformers, computed (isolated molecules, atoms numbered as in the SMILES, hydrogens last, ±0.004 eV)

## C=CC[C@H]1C(=O)N[C@H]1c1ccc(N)cc1

{"conformer": "1", "shape": "C1-C2-C3-C4 116°; C2-C3-C4-C5 -180°; N7-C8-C9-C10 -153°; C11-C12-N13-H26 157°", "relative_energy_ev": 0.000}
{"conformer": "2", "shape": "C1-C2-C3-C4 -116°; C2-C3-C4-C5 -177°; N7-C8-C9-C10 -154°; C11-C12-N13-H26 -27°", "relative_energy_ev": 0.022}
{"conformer": "3", "shape": "C1-C2-C3-C4 -113°; C2-C3-C4-C5 -177°; N7-C8-C9-C10 -154°; C11-C12-N13-H26 157°", "relative_energy_ev": 0.024}
{"conformer": "4", "shape": "C1-C2-C3-C4 1°; C2-C3-C4-C5 179°; N7-C8-C9-C10 -155°; C11-C12-N13-H26 -157°", "relative_energy_ev": 0.027}
{"conformer": "5", "shape": "C1-C2-C3-C4 122°; C2-C3-C4-C5 72°; N7-C8-C9-C10 22°; C11-C12-N13-H26 -156°", "relative_energy_ev": 0.028}

## C=CC[C@H]1C(=O)N[C@H]1c1ccc([N+](=O)[O-])cc1

{"conformer": "1", "shape": "C1-C2-C3-C4 118°; C2-C3-C4-C5 -180°; N7-C8-C9-C10 25°; C11-C12-N13-O14 1°", "relative_energy_ev": 0.000}
{"conformer": "2", "shape": "C1-C2-C3-C4 -1°; C2-C3-C4-C5 -180°; N7-C8-C9-C10 -155°; C11-C12-N13-O14 1°", "relative_energy_ev": 0.023}
{"conformer": "3", "shape": "C1-C2-C3-C4 122°; C2-C3-C4-C5 73°; N7-C8-C9-C10 -167°; C11-C12-N13-O14 179°", "relative_energy_ev": 0.029}
{"conformer": "4", "shape": "C1-C2-C3-C4 -115°; C2-C3-C4-C5 -178°; N7-C8-C9-C10 -157°; C11-C12-N13-O14 0°", "relative_energy_ev": 0.035}

## C=CC[C@H]1CC(=O)N1

{"conformer": "1", "shape": "C1-C2-C3-C4 112°; C2-C3-C4-C5 -166°", "relative_energy_ev": 0.000}
{"conformer": "2", "shape": "C1-C2-C3-C4 -4°; C2-C3-C4-C5 -169°", "relative_energy_ev": 0.027}
{"conformer": "3", "shape": "C1-C2-C3-C4 -114°; C2-C3-C4-C5 -166°", "relative_energy_ev": 0.027}
{"conformer": "4", "shape": "C1-C2-C3-C4 113°; C2-C3-C4-C5 72°", "relative_energy_ev": 0.031}

## C=CC[C@H]1NC(=O)[C@@H]1C#CC

{"conformer": "1", "shape": "C1-C2-C3-C4 -111°; C2-C3-C4-N5 68°", "relative_energy_ev": 0.000}
{"conformer": "2", "shape": "C1-C2-C3-C4 117°; C2-C3-C4-N5 -172°", "relative_energy_ev": 0.027}
{"conformer": "3", "shape": "C1-C2-C3-C4 114°; C2-C3-C4-N5 66°", "relative_energy_ev": 0.028}
{"conformer": "4", "shape": "C1-C2-C3-C4 5°; C2-C3-C4-N5 70°", "relative_energy_ev": 0.030}
{"conformer": "5", "shape": "C1-C2-C3-C4 -119°; C2-C3-C4-N5 -171°", "relative_energy_ev": 0.031}

## C=CC[C@H]1NC(=O)[C@H]1[C@H]1CO1

{"conformer": "1", "shape": "C1-C2-C3-C4 -111°; C2-C3-C4-N5 68°; C6-C8-C9-C10 -35°", "relative_energy_ev": 0.000}
{"conformer": "2", "shape": "C1-C2-C3-C4 119°; C2-C3-C4-N5 -179°; C6-C8-C9-C10 -30°", "relative_energy_ev": 0.009}
{"conformer": "3", "shape": "C1-C2-C3-C4 2°; C2-C3-C4-N5 -179°; C6-C8-C9-C10 -34°", "relative_energy_ev": 0.032}
{"conformer": "4", "shape": "C1-C2-C3-C4 113°; C2-C3-C4-N5 67°; C6-C8-C9-C10 -34°", "relative_energy_ev": 0.035}
{"conformer": "5", "shape": "C1-C2-C3-C4 118°; C2-C3-C4-N5 -26°; C6-C8-C9-C10 -36°", "relative_energy_ev": 0.125}

## C=CC[C@H]1NC(=O)[C@H]1[C@@H]1CO1

{"conformer": "1", "shape": "C1-C2-C3-C4 -112°; C2-C3-C4-N5 70°; C6-C8-C9-C10 -111°", "relative_energy_ev": 0.000}
{"conformer": "2", "shape": "C1-C2-C3-C4 -115°; C2-C3-C4-N5 -176°; C6-C8-C9-C10 -101°", "relative_energy_ev": 0.014}
{"conformer": "3", "shape": "C1-C2-C3-C4 112°; C2-C3-C4-N5 68°; C6-C8-C9-C10 -111°", "relative_energy_ev": 0.031}